Calculated conformers (gas phase, atoms numbered as in the SMILES, hydrogens last, ±0.4 kJ/mol):

C[C@@H](Cl)CC(=O)O:

conformer,shape,energy above the lowest (kJ/mol)
1,C1-C2-C4-C5 70°; C2-C4-C5-O6 13°; C4-C5-O7-H14 -178°,0.0
2,C1-C2-C4-C5 170°; C2-C4-C5-O6 -33°; C4-C5-O7-H14 178°,1.5
3,C1-C2-C4-C5 179°; C2-C4-C5-O6 132°; C4-C5-O7-H14 180°,3.6
4,C1-C2-C4-C5 61°; C2-C4-C5-O6 -125°; C4-C5-O7-H14 179°,3.9
5,C1-C2-C4-C5 -63°; C2-C4-C5-O6 64°; C4-C5-O7-H14 179°,7.6

CCc1cnc(C(=O)OC)nc1:

conformer,shape,energy above the lowest (kJ/mol)
1,C1-C2-C3-C4 89°; N5-C6-C7-O8 180°; C6-C7-O9-C10 180°,0.0
2,C1-C2-C3-C4 -20°; N5-C6-C7-O8 1°; C6-C7-O9-C10 180°,3.6
3,C1-C2-C3-C4 81°; N5-C6-C7-O8 -109°; C6-C7-O9-C10 5°,25.7
4,C1-C2-C3-C4 77°; N5-C6-C7-O8 66°; C6-C7-O9-C10 5°,26.1

CCOCCc1cnn[nH]1:

conformer,shape,energy above the lowest (kJ/mol)
1,C1-C2-O3-C4 -180°; C2-O3-C4-C5 -179°; O3-C4-C5-C6 64°; C4-C5-C6-C7 131°; hydrogen bond N10-H···O3 2.24 Å,0.0
2,C1-C2-O3-C4 80°; C2-O3-C4-C5 -178°; O3-C4-C5-C6 66°; C4-C5-C6-C7 130°; hydrogen bond N10-H···O3 2.25 Å,5.2
3,C1-C2-O3-C4 77°; C2-O3-C4-C5 177°; O3-C4-C5-C6 -64°; C4-C5-C6-C7 -132°; hydrogen bond N10-H···O3 2.23 Å,5.5
4,C1-C2-O3-C4 -178°; C2-O3-C4-C5 84°; O3-C4-C5-C6 63°; C4-C5-C6-C7 142°; hydrogen bond N10-H···O3 2.17 Å,6.2

O=C(NCBr)c1cccc(Br)c1:

conformer,shape,energy above the lowest (kJ/mol)
1,O1-C2-N3-C4 12°; C2-N3-C4-Br5 92°; O1-C2-C6-C7 25°,0.0
2,O1-C2-N3-C4 11°; C2-N3-C4-Br5 90°; O1-C2-C6-C7 -155°,0.4
3,O1-C2-N3-C4 -146°; C2-N3-C4-Br5 72°; O1-C2-C6-C7 44°,12.9
4,O1-C2-N3-C4 170°; C2-N3-C4-Br5 106°; O1-C2-C6-C7 134°,13.4

C=C[C@H](C[C@H](C=C)C(=O)OC)OC(C)=O:

conformer,shape,energy above the lowest (kJ/mol)
1,C1-C2-C3-C4 -128°; C2-C3-C4-C5 179°; C3-C4-C5-C6 -65°; C4-C5-C6-C7 119°; C4-C5-C8-O9 -114°,0.0
2,C1-C2-C3-C4 -117°; C2-C3-C4-C5 160°; C3-C4-C5-C6 -167°; C4-C5-C6-C7 123°; C4-C5-C8-O9 29°,0.6
3,C1-C2-C3-C4 -116°; C2-C3-C4-C5 163°; C3-C4-C5-C6 -161°; C4-C5-C6-C7 -10°; C4-C5-C8-O9 20°,1.6
4,C1-C2-C3-C4 -107°; C2-C3-C4-C5 76°; C3-C4-C5-C6 -175°; C4-C5-C6-C7 -1°; C4-C5-C8-O9 -110°,2.8
5,C1-C2-C3-C4 121°; C2-C3-C4-C5 -67°; C3-C4-C5-C6 -84°; C4-C5-C6-C7 132°; C4-C5-C8-O9 -115°,6.2

O=CCP(=O)(O)O:

conformer,shape,energy above the lowest (kJ/mol)
1,O1-C2-C3-P4 -29°; C2-C3-P4-O5 175°; C3-P4-O6-H11 -41°; C3-P4-O7-H12 -146°; hydrogen bond O6-H···O1 1.92 Å,0.0
2,O1-C2-C3-P4 31°; C2-C3-P4-O5 75°; C3-P4-O6-H11 49°; C3-P4-O7-H12 -124°; hydrogen bond O6-H···O1 1.95 Å,1.1
3,O1-C2-C3-P4 108°; C2-C3-P4-O5 50°; C3-P4-O6-H11 110°; C3-P4-O7-H12 -169°,8.0
4,O1-C2-C3-P4 -114°; C2-C3-P4-O5 -180°; C3-P4-O6-H11 113°; C3-P4-O7-H12 -166°,8.1